Calculated proton affinities (gas phase, 298.15 K, from a machine-learned potential, ±0.6 kcal/mol)

CC(C)(C)CNC(=O)c1cccc(N)c1:

ion formed	atom	proton affinity (kcal/mol)
CC(C)(C)CNC(=[OH+])c1cccc(N)c1	O	223.5
CC(C)(C)CNC(=O)c1cccc([NH3+])c1	N	210.6

CC(C)(C)CNC(=O)c1cccc(O)c1:

ion formed	atom	proton affinity (kcal/mol)
CC(C)(C)CNC(=[OH+])c1cccc(O)c1	O	220.8
CC(C)(C)CNC(=O)c1cccc([OH2+])c1	O	178.5

CC(C)(C)CNC(=O)c1cccc(S(C)(=O)=O)c1:

ion formed	atom	proton affinity (kcal/mol)
CC(C)(C)CNC(=[OH+])c1cccc(S(C)(=O)=O)c1	O	215.0
CC(C)(C)CNC(=O)c1cccc(S(C)(=O)=[OH+])c1	O	198.6

CC(C)(C)CNC(=O)c1cccc([N+](=O)[O-])c1:

ion formed	atom	proton affinity (kcal/mol)
CC(C)(C)CNC(=[OH+])c1cccc([N+](=O)[O-])c1	O	212.1